Computed conformers (gas phase, atoms numbered as in the SMILES, hydrogens last, machine-learned potential, ±0.4 kJ/mol):

**C[P@@](CS(=O)(=O)c1ccc2c[nH]nc2c1)[C@@H](/C=N\O)S(N)(=O)=O**

conformer: shape | energy above the lowest (kJ/mol)
1: C1-P2-C3-S4 -90°; P2-C3-S4-O5 44°; C3-S4-C7-C8 90°; C1-P2-C16-C17 51°; P2-C16-C17-N18 -107° | 0.0
2: C1-P2-C3-S4 -89°; P2-C3-S4-O5 43°; C3-S4-C7-C8 91°; C1-P2-C16-C17 52°; P2-C16-C17-N18 -108° | 0.1
3: C1-P2-C3-S4 -138°; P2-C3-S4-O5 173°; C3-S4-C7-C8 -91°; C1-P2-C16-C17 63°; P2-C16-C17-N18 -105°; hydrogen bond N21-H···O6 1.96 Å | 1.0
4: C1-P2-C3-S4 -85°; P2-C3-S4-O5 46°; C3-S4-C7-C8 92°; C1-P2-C16-C17 -38°; P2-C16-C17-N18 -102° | 1.8
5: C1-P2-C3-S4 38°; P2-C3-S4-O5 -50°; C3-S4-C7-C8 66°; C1-P2-C16-C17 50°; P2-C16-C17-N18 -110° | 4.5

**Oc1ccc(C(F)(F)F)cc1O**

1: H13-O1-C2-C3 -179°; C4-C5-C6-F7 99°; C10-C11-O12-H17 0° | 0.0
2: H13-O1-C2-C3 0°; C4-C5-C6-F7 -31°; C10-C11-O12-H17 0° | 16.7

**C[S@@](=O)[C@H]1C[N@]1CN**

1: C1-S2-C4-C5 95°; C5-N6-C7-N8 -153°; N6-C7-N8-H17 -58° | 0.0
2: C1-S2-C4-C5 -126°; C5-N6-C7-N8 -157°; N6-C7-N8-H17 -55° | 1.9
3: C1-S2-C4-C5 -125°; C5-N6-C7-N8 -149°; N6-C7-N8-H17 -68° | 3.9
4: C1-S2-C4-C5 92°; C5-N6-C7-N8 90°; N6-C7-N8-H17 -63° | 4.0
5: C1-S2-C4-C5 -79°; C5-N6-C7-N8 90°; N6-C7-N8-H17 55° | 9.6

**CS(=O)(=O)c1ccc(CO)[nH]1**

1: C1-S2-C5-C6 84°; C7-C8-C9-O10 134°; C8-C9-O10-H19 -60° | 0.0
2: C1-S2-C5-C6 81°; C7-C8-C9-O10 -134°; C8-C9-O10-H19 62° | 0.8
3: C1-S2-C5-C6 81°; C7-C8-C9-O10 -153°; C8-C9-O10-H19 -168° | 2.6
4: C1-S2-C5-C6 81°; C7-C8-C9-O10 -61°; C8-C9-O10-H19 -50° | 8.3

**Cc1c(Cl)ccn1[C@@H](c1ncnn1[Si](C)(C)C)S(C)(=O)=O**

1: C6-N7-C8-C9 -43°; N7-C8-C9-N10 46°; N12-N13-Si14-C15 63°; N7-C8-S18-C19 -60° | 0.0
2: C6-N7-C8-C9 -40°; N7-C8-C9-N10 66°; N12-N13-Si14-C15 13°; N7-C8-S18-C19 -59° | 3.2
3: C6-N7-C8-C9 -31°; N7-C8-C9-N10 95°; N12-N13-Si14-C15 35°; N7-C8-S18-C19 -60° | 7.8
4: C6-N7-C8-C9 150°; N7-C8-C9-N10 108°; N12-N13-Si14-C15 147°; N7-C8-S18-C19 -66° | 12.3

**c1c[nH]c(SC[C@@H]2CCNCN2)n1**

1: N3-C4-S5-C6 53°; C4-S5-C6-C7 -90°; S5-C6-C7-C8 -155°; C6 on C7 equatorial; hydrogen bond N3-H···N12 1.98 Å | 0.0
2: N3-C4-S5-C6 -108°; C4-S5-C6-C7 -64°; S5-C6-C7-C8 -57°; C6 on C7 equatorial | 6.9
3: N3-C4-S5-C6 172°; C4-S5-C6-C7 159°; S5-C6-C7-C8 179°; C6 on C7 equatorial | 7.6
4: N3-C4-S5-C6 -167°; C4-S5-C6-C7 163°; S5-C6-C7-C8 60°; C6 on C7 equatorial | 10.7
5: N3-C4-S5-C6 173°; C4-S5-C6-C7 177°; S5-C6-C7-C8 -64°; C6 on C7 equatorial | 11.8